Vibrations (computed, isolated molecules, harmonic)

C=C[C@@H](CCO)OC(=O)CBr, C7H11BrO3

Harmonic vibrations (cm^-1): 27, 49, 84, 102, 123, 155, 171, 208, 225, 275, 347, 396, 438, 512, 520, 551, 585, 657, 674, 789, 808, 889, 912, 941, 955, 982, 1005, 1022, 1056, 1090, 1107, 1136, 1172, 1223, 1241, 1269, 1324, 1331, 1345, 1378, 1410, 1426, 1434, 1459, 1473, 1476, 1523, 1699, 1775, 3032, 3044, 3081, 3098, 3105, 3128, 3157, 3168, 3210, 3250, 3781
Zero-point energy: 4.823 eV
Entropy at 298.15 K (vibrations below 60 cm^-1 counted as 60): 466.3 J/(mol K)
Rotational constants (GHz): 1.162, 0.424, 0.379

C=C[C@@H](CCO)OC(=O)CC1CC1, C10H16O3

Harmonic vibrations (cm^-1): 20, 39, 60, 65, 75, 100, 104, 166, 191, 223, 293, 319, 339, 366, 387, 406, 458, 507, 522, 588, 683, 721, 778, 814, 829, 856, 894, 908, 928, 948, 961, 984, 995, 1013, 1023, 1053, 1057, 1078, 1103, 1133, 1136, 1153, 1174, 1195, 1202, 1234, 1245, 1254, 1274, 1316, 1323, 1348, 1372, 1388, 1402, 1443, 1452, 1462, 1467, 1474, 1477, 1521, 1523, 1696, 1805, 2996, 3039, 3042, 3083, 3083, 3099, 3102, 3143, 3148, 3148, 3159, 3186, 3230, 3244, 3244, 3825
Zero-point energy: 6.763 eV
Entropy at 298.15 K (vibrations below 60 cm^-1 counted as 60): 508.1 J/(mol K)
Rotational constants (GHz): 1.097, 0.454, 0.350

C=C[C@@H](CCO)OC(=O)CO, C7H12O4

Harmonic vibrations (cm^-1): 52, 69, 74, 101, 116, 145, 177, 228, 278, 306, 338, 378, 392, 402, 511, 533, 564, 600, 678, 726, 803, 906, 934, 947, 959, 985, 1017, 1045, 1068, 1104, 1126, 1135, 1184, 1221, 1262, 1268, 1281, 1319, 1326, 1332, 1369, 1402, 1409, 1436, 1467, 1473, 1480, 1502, 1517, 1699, 1763, 3018, 3040, 3040, 3076, 3093, 3101, 3113, 3148, 3166, 3243, 3762, 3777
Zero-point energy: 5.206 eV
Entropy at 298.15 K (vibrations below 60 cm^-1 counted as 60): 458.9 J/(mol K)
Rotational constants (GHz): 1.325, 0.765, 0.565

C=C[C@@H](CCO)OC(=O)Cc1ccc(C#N)cc1, C14H15NO3

Harmonic vibrations (cm^-1): 14, 18, 31, 65, 72, 99, 115, 126, 148, 174, 188, 232, 252, 290, 309, 363, 389, 400, 407, 421, 460, 499, 546, 548, 555, 560, 629, 656, 678, 693, 726, 795, 809, 837, 857, 882, 908, 914, 957, 959, 974, 979, 993, 1000, 1018, 1042, 1070, 1103, 1123, 1127, 1162, 1184, 1200, 1217, 1223, 1228, 1268, 1302, 1311, 1319, 1331, 1333, 1353, 1376, 1402, 1409, 1439, 1446, 1468, 1473, 1483, 1518, 1547, 1613, 1659, 1699, 1765, 2282, 3013, 3037, 3084, 3091, 3099, 3110, 3148, 3148, 3163, 3188, 3189, 3211, 3212, 3243, 3767
Zero-point energy: 7.236 eV
Entropy at 298.15 K (vibrations below 60 cm^-1 counted as 60): 561.1 J/(mol K)
Rotational constants (GHz): 0.785, 0.214, 0.204

C=C[C@@H](CCO)OC(=O)Cc1ccc(F)cc1, C13H15FO3

Harmonic vibrations (cm^-1): 10, 24, 36, 75, 84, 92, 129, 144, 169, 200, 221, 277, 297, 326, 368, 391, 420, 424, 437, 482, 527, 532, 556, 585, 610, 646, 655, 692, 734, 792, 816, 832, 849, 877, 905, 923, 952, 956, 957, 978, 998, 1015, 1027, 1036, 1042, 1108, 1113, 1126, 1140, 1178, 1182, 1227, 1230, 1252, 1267, 1308, 1316, 1322, 1328, 1340, 1346, 1392, 1401, 1409, 1441, 1450, 1455, 1471, 1474, 1516, 1554, 1645, 1660, 1695, 1770, 3013, 3040, 3066, 3075, 3094, 3100, 3132, 3153, 3165, 3179, 3186, 3217, 3217, 3249, 3759
Zero-point energy: 7.058 eV
Entropy at 298.15 K (vibrations below 60 cm^-1 counted as 60): 539.2 J/(mol K)
Rotational constants (GHz): 0.965, 0.248, 0.221

C=C[C@@H](CCO)OC(=O)Cc1ccc(OC)cc1, C14H18O4

Harmonic vibrations (cm^-1): 13, 16, 28, 62, 73, 89, 106, 119, 147, 164, 191, 229, 238, 262, 281, 320, 351, 366, 392, 404, 422, 437, 500, 520, 535, 565, 570, 629, 645, 679, 712, 733, 801, 811, 825, 842, 873, 909, 913, 947, 954, 961, 975, 981, 1001, 1017, 1032, 1073, 1083, 1104, 1124, 1127, 1162, 1183, 1184, 1197, 1214, 1222, 1225, 1267, 1288, 1303, 1318, 1327, 1330, 1338, 1358, 1378, 1401, 1408, 1442, 1456, 1468, 1473, 1480, 1482, 1507, 1516, 1518, 1554, 1631, 1665, 1698, 1763, 3016, 3022, 3036, 3078, 3090, 3090, 3097, 3108, 3139, 3147, 3159, 3163, 3179, 3182, 3207, 3221, 3242, 3756
Zero-point energy: 8.173 eV
Entropy at 298.15 K (vibrations below 60 cm^-1 counted as 60): 574.4 J/(mol K)
Rotational constants (GHz): 0.820, 0.189, 0.171